**Geometry and vibrations, computed (isolated molecules, Å, at the energy minimum)**

COC/C(=N/c1cccc2c1[C@@H](CO)C2)[C@]1(N)CCCCS1, C17H24N2O2S:

46
COC/C(=N/c1cccc2c1[C@@H](CO)C2)[C@]1(N)CCCCS1 C17H24N2O2S
N 0.92 -0.02 -1.40
H -0.27 -4.28 -0.13
H 2.24 1.33 -0.07
C 0.03 0.89 -1.31
H -0.32 1.39 -4.76
C 2.25 -2.45 1.07
C -1.96 0.63 2.07
H 4.39 -2.41 1.66
C 2.08 -1.32 0.29
C 1.03 -1.18 -0.61
C 3.28 -0.60 0.89
O -0.92 2.36 -3.03
H 1.54 -4.45 1.56
C -1.16 1.42 -4.06
H -4.04 1.15 0.31
C -0.79 0.57 1.10
H -2.32 1.66 2.16
H -4.51 -0.53 0.00
O 2.64 1.74 0.71
C 0.23 2.05 -2.28
N -1.69 2.37 -0.24
H -1.32 0.42 -3.66
H -1.88 2.73 -1.16
C 0.40 -3.45 0.02
H 3.84 1.03 2.18
C -3.69 0.12 0.30
H 0.49 2.95 -1.72
H -3.91 -0.22 2.40
H -0.61 -2.26 -1.46
H -0.40 -0.44 1.07
C -1.16 1.02 -0.33
C 3.45 -1.87 1.80
H 0.02 1.22 1.45
H 4.10 -0.45 0.19
H -2.78 -1.31 1.61
H -2.05 1.74 -4.58
H -1.03 2.98 0.23
H -1.60 0.32 3.05
S -2.47 -0.06 -1.03
C 1.42 -3.55 0.97
C -3.12 -0.27 1.65
H 2.15 0.53 2.32
H 3.30 -1.68 2.86
H 1.07 1.79 -2.93
C 0.20 -2.30 -0.75
C 2.97 0.69 1.61

Harmonic vibrations (cm^-1): 35, 46, 49, 63, 79, 80, 107, 117, 136, 137, 165, 172, 202, 218, 224, 254, 267, 304, 315, 321, 337, 356, 369, 374, 392, 396, 430, 445, 469, 487, 493, 537, 543, 560, 582, 631, 656, 687, 702, 715, 745, 778, 790, 802, 821, 860, 868, 893, 901, 916, 947, 960, 970, 982, 990, 1004, 1014, 1023, 1048, 1057, 1063, 1066, 1098, 1105, 1116, 1138, 1149, 1177, 1184, 1186, 1193, 1202, 1206, 1222, 1226, 1230, 1248, 1268, 1276, 1286, 1293, 1308, 1314, 1323, 1342, 1353, 1378, 1385, 1387, 1390, 1402, 1443, 1462, 1464, 1476, 1479, 1481, 1488, 1495, 1496, 1500, 1501, 1509, 1525, 1626, 1648, 1650, 1694, 2994, 3012, 3020, 3025, 3038, 3046, 3058, 3058, 3062, 3072, 3079, 3081, 3093, 3096, 3116, 3118, 3134, 3150, 3180, 3201, 3212, 3480, 3580, 3782
Zero-point energy: 245.8 kcal/mol
Entropy at 298.15 K (vibrations below 60 cm^-1 counted as 60): 634.8 J/(mol K)
Rotational constants (GHz): 0.364, 0.217, 0.190

COC/C(=N\c1cccc2c1[C@@H](CO)C2)[C@@]1(N)CCCCS1, C17H24N2O2S:

46
COC/C(=N\c1cccc2c1[C@@H](CO)C2)[C@@]1(N)CCCCS1 C17H24N2O2S
S -1.10 -1.02 3.15
C -0.35 1.30 1.01
H 1.48 0.80 -2.37
H 0.17 0.81 -5.13
C 0.22 1.33 -4.17
H 1.84 3.37 -0.22
H -0.27 -3.12 3.92
H 1.53 0.14 2.33
H 0.14 -1.41 -3.99
C -2.83 0.89 -1.39
H 1.88 -1.17 -3.80
H 2.02 -1.01 1.10
O 0.97 -1.86 -2.14
C -1.11 1.48 -3.45
H 1.32 -0.67 4.80
C -0.19 -2.10 4.29
C 0.96 3.12 0.36
N -1.12 -0.58 -0.36
H 3.07 -1.53 3.26
H 0.09 3.64 -0.05
O 0.79 1.72 0.27
C 1.44 -0.90 2.02
C -1.54 0.35 -1.34
H 0.16 -1.71 -1.64
N -0.11 -2.58 1.21
H 1.10 3.43 1.40
C -0.71 0.67 -2.40
H -2.71 2.67 -4.32
H -1.03 -2.74 0.83
C 1.27 -1.69 4.43
C -3.22 1.73 -2.44
H -3.53 0.66 -0.60
C 2.02 -1.80 3.11
H -1.23 1.86 0.69
H 1.74 -2.34 5.17
C -2.37 2.04 -3.51
H -0.72 -2.02 5.23
H 0.55 -2.72 0.45
H -4.23 2.13 -2.43
H 2.00 -2.84 2.77
C -0.55 -0.17 0.70
C 0.92 -1.05 -3.31
C -0.02 -1.21 1.68
H -0.20 1.46 2.08
C 0.66 0.40 -2.97
H 0.81 2.24 -4.28

Harmonic vibrations (cm^-1): 23, 25, 34, 48, 53, 76, 96, 100, 117, 152, 167, 197, 199, 208, 226, 242, 254, 285, 289, 313, 320, 338, 367, 373, 384, 420, 456, 462, 472, 500, 513, 523, 555, 571, 605, 648, 659, 676, 697, 731, 764, 786, 802, 819, 851, 857, 866, 898, 905, 928, 948, 960, 982, 985, 993, 1005, 1025, 1033, 1039, 1058, 1065, 1069, 1091, 1105, 1121, 1149, 1154, 1172, 1180, 1180, 1192, 1197, 1206, 1226, 1226, 1238, 1245, 1270, 1271, 1286, 1292, 1299, 1312, 1325, 1344, 1370, 1378, 1393, 1396, 1403, 1414, 1446, 1465, 1467, 1475, 1476, 1478, 1486, 1495, 1498, 1502, 1511, 1515, 1530, 1631, 1652, 1658, 1707, 2997, 2999, 3008, 3026, 3030, 3047, 3054, 3058, 3058, 3060, 3073, 3077, 3088, 3093, 3104, 3116, 3118, 3142, 3176, 3189, 3202, 3471, 3567, 3719
Zero-point energy: 245.8 kcal/mol
Entropy at 298.15 K (vibrations below 60 cm^-1 counted as 60): 641.3 J/(mol K)
Rotational constants (GHz): 0.485, 0.166, 0.157

COC/C(=N\c1cccc2c1[C@@H](CO)C2)[C@]1(N)CCCCS1, C17H24N2O2S:

46
COC/C(=N\c1cccc2c1[C@@H](CO)C2)[C@]1(N)CCCCS1 C17H24N2O2S
C -3.15 3.53 0.07
H 1.56 -4.75 0.34
C -1.05 -1.05 -0.41
H 3.50 -2.58 1.27
O 1.55 1.44 -1.65
C -1.83 3.57 -0.35
H -2.86 0.64 1.87
O -0.52 -0.47 -1.59
H 0.94 -4.91 2.75
H 1.46 3.27 -2.50
H -4.50 2.33 1.24
H 2.24 -0.12 1.88
C -2.56 1.45 1.22
C 2.20 -4.28 1.09
S -0.02 -2.91 2.01
C -0.82 4.41 -1.10
H -3.88 4.29 -0.17
H 1.14 -0.51 3.01
H -1.53 -1.74 -2.89
H 2.00 -3.54 3.11
N 1.74 -0.91 2.29
H 2.30 -1.09 -0.29
H -2.08 -0.71 -0.26
C -3.49 2.43 0.87
H 3.44 -3.26 -0.35
H 1.05 3.63 -0.11
H -1.04 -2.14 -0.48
H -0.61 5.39 -0.67
H -2.34 -0.19 -2.53
C -0.90 2.60 -0.01
H -0.03 2.33 -2.64
C 1.80 -1.97 0.11
C 0.91 -1.50 1.27
H 2.99 -5.00 1.34
N -0.26 0.59 1.24
C -1.23 1.51 0.79
C -0.18 -0.57 0.74
C -1.38 -0.67 -2.70
C 2.83 -3.02 0.52
C 1.39 -4.00 2.34
H 1.17 -2.37 -0.68
H -1.00 4.52 -2.17
H 0.92 0.71 -1.55
C 0.80 2.59 -1.97
C 0.23 3.29 -0.75
H -0.89 -0.22 -3.56

Harmonic vibrations (cm^-1): 22, 36, 40, 51, 64, 86, 101, 107, 124, 151, 179, 190, 197, 204, 222, 231, 249, 254, 282, 309, 324, 337, 364, 371, 386, 415, 456, 461, 473, 513, 522, 551, 566, 596, 610, 646, 660, 679, 699, 738, 758, 792, 803, 813, 855, 858, 866, 899, 903, 940, 950, 960, 980, 982, 992, 1001, 1024, 1034, 1041, 1062, 1069, 1078, 1098, 1105, 1124, 1140, 1150, 1170, 1181, 1182, 1193, 1202, 1207, 1223, 1230, 1238, 1251, 1266, 1269, 1286, 1291, 1300, 1311, 1334, 1346, 1376, 1379, 1392, 1402, 1407, 1414, 1452, 1462, 1465, 1476, 1478, 1479, 1486, 1495, 1498, 1501, 1504, 1511, 1529, 1628, 1648, 1656, 1713, 2992, 3008, 3023, 3026, 3026, 3047, 3055, 3058, 3065, 3072, 3073, 3077, 3080, 3084, 3100, 3114, 3118, 3144, 3172, 3187, 3202, 3473, 3559, 3722
Zero-point energy: 246.0 kcal/mol
Entropy at 298.15 K (vibrations below 60 cm^-1 counted as 60): 639.1 J/(mol K)
Rotational constants (GHz): 0.499, 0.167, 0.152

COCC(=O)[C@@H](N)c1ccnc(Oc2ccccc2)n1, C14H15N3O3:

35
COCC(=O)[C@@H](N)c1ccnc(Oc2ccccc2)n1 C14H15N3O3
C -2.19 1.44 -1.55
C 0.37 -1.36 3.34
H 0.86 -2.25 2.93
H -4.16 0.87 -0.95
H -0.08 3.39 0.25
C 2.72 -0.72 -1.91
C -3.21 2.11 0.53
H 1.60 -3.46 -0.76
O 0.12 -0.39 2.35
C 0.01 -1.85 0.39
H 3.45 -1.52 -1.87
H -2.02 3.36 1.80
H -2.21 0.91 -2.49
H 3.55 0.31 -3.61
N 1.87 1.27 -2.93
H 2.35 -3.43 0.68
H 1.02 -0.91 4.09
H -1.58 -1.41 1.74
C -1.06 2.16 -1.19
C -3.27 1.42 -0.68
C 1.69 -0.65 -0.99
C 0.92 1.22 -2.00
N 2.20 -2.90 -0.17
O 0.01 2.21 -2.08
H -1.04 -0.04 0.74
C 1.52 -1.66 0.14
H -0.56 -1.68 3.82
O -0.58 -2.74 -0.16
H -4.06 2.09 1.20
N 0.78 0.32 -1.04
C -0.71 -0.89 1.33
C -2.07 2.83 0.86
H 1.96 -1.20 1.02
C 2.77 0.29 -2.86
C -0.98 2.85 0.00

Harmonic vibrations (cm^-1): 12, 18, 42, 45, 54, 83, 103, 131, 157, 170, 178, 211, 241, 252, 283, 323, 341, 397, 410, 419, 426, 455, 486, 525, 538, 578, 613, 621, 628, 657, 696, 705, 773, 795, 817, 825, 844, 864, 875, 925, 955, 967, 983, 991, 1003, 1011, 1013, 1017, 1022, 1043, 1091, 1104, 1124, 1136, 1167, 1171, 1181, 1186, 1224, 1228, 1238, 1255, 1265, 1301, 1318, 1322, 1345, 1353, 1370, 1404, 1425, 1460, 1481, 1486, 1488, 1501, 1514, 1529, 1613, 1624, 1644, 1647, 1673, 1773, 2986, 3024, 3050, 3074, 3123, 3143, 3179, 3187, 3195, 3204, 3210, 3215, 3246, 3487, 3580
Zero-point energy: 174.5 kcal/mol
Entropy at 298.15 K (vibrations below 60 cm^-1 counted as 60): 577.4 J/(mol K)
Rotational constants (GHz): 0.418, 0.332, 0.221